Computed geometry (isolated molecules, Å, at the energy minimum)

30
C9H13N5O3
N -1.8297 1.3855 0.2103
C 0.2374 -1.5160 -0.9364
O 2.1059 1.0951 -3.4420
H -0.3505 -1.6870 -0.0357
C 2.1807 -0.4076 -1.6230
H -3.0062 0.5956 4.2269
H 1.4179 -3.2350 -0.3170
H 3.3216 -1.9827 -0.7774
H -0.3275 1.0306 -1.7031
C 0.3126 0.9488 -0.8164
N 1.0465 -0.3035 -0.7691
C 2.5744 -1.8712 -1.5596
H 1.0002 0.6656 1.8473
O 1.1381 -0.8311 -3.7067
H -2.6038 2.3060 4.3059
H 2.9518 0.3161 -1.3747
H -0.4507 -1.4117 -1.7811
H -4.3312 1.8967 2.3110
C -0.0413 0.9216 1.6981
C -3.0171 1.5290 3.6576
O -4.3251 1.8539 3.2751
C -0.5556 1.0921 0.4000
N -2.6127 1.5283 1.2870
C 1.2715 -2.6166 -1.1989
H 0.9464 -3.2581 -2.0123
C -2.0899 1.3635 2.4883
H 3.0093 -2.2060 -2.4971
H 1.0347 1.7672 -0.8504
N -0.8057 1.0563 2.7588
N 1.7979 -0.0255 -3.0653

Structure: O=[N+]([O-])[C@@H]1CCCN1Cc1cnc(CO)nn1

45
C18H23N3O
C 0.0659 -1.8065 1.5732
C -1.4454 0.0870 -3.2132
H -1.6572 0.0521 -4.2811
C -1.4172 0.2300 1.5377
H -0.3923 1.9281 -3.6386
C 1.6693 -2.3774 -1.8602
H -0.4105 2.8732 1.0897
C -0.2394 -2.2390 -3.1146
H 2.7723 -0.0995 3.6003
H -2.2720 1.1953 -0.1651
H -2.3807 -0.1341 -2.6939
C -0.3729 -0.8907 -2.8090
H 1.0980 1.7920 -1.8713
H -0.9536 -2.7474 -3.7513
H -1.4584 0.4484 4.1793
H 2.4731 -3.0088 -1.4979
C 1.9877 -0.5710 3.0219
C -0.1561 -0.4892 1.9585
O -1.6833 1.3712 2.3263
H -1.0114 3.2925 -0.5185
H -0.6668 -2.3495 0.9892
H 0.7365 3.2308 -0.2114
H 0.7161 1.1645 3.0190
H 1.4468 -3.4496 1.6363
H -3.1104 0.4670 3.5228
C 2.6897 -0.4331 -0.6059
C -0.8631 1.4487 -2.7806
C 0.8368 0.1386 2.7010
C 1.6368 -1.0337 -1.4856
H -2.2608 -0.4682 1.6354
H -1.3870 -0.3016 -0.5006
H 3.3043 0.2727 -1.1678
C 0.2281 1.1515 -1.7140
N 2.2142 -1.8347 2.6520
N -0.1506 1.3482 -0.3104
H -1.6232 2.1322 -2.4046
C -1.3560 0.6305 0.0645
C -2.1802 1.0360 3.6073
H 2.2295 0.1121 0.2171
C 1.2553 -2.4268 1.9357
C -0.2174 2.7616 0.0272
N 0.7685 -2.9789 -2.6452
H -2.3760 1.9692 4.1270
H 3.3426 -1.2015 -0.1961
C 0.5701 -0.2920 -1.9849

Structure: CO[C@@H](CN(C)[C@@H]1CCc2cncc(C)c21)c1ccncc1

39
C15H17ClN2O2S2
Cl 1.2336 5.9257 -0.9635
H 1.2360 3.7272 0.8580
H 0.8826 -0.3115 0.7190
C -3.2578 -2.2483 1.6496
H 2.2739 -0.5002 -2.6443
O -0.9371 2.0986 -0.1209
C -3.4609 -0.8871 1.4366
C 1.4638 1.8743 -0.2185
C -0.0307 -4.7669 1.5233
C 1.9149 1.3430 -1.5947
C -2.4121 -0.0394 1.1139
H 2.6736 3.6471 -0.1610
H 0.0723 1.8158 -2.6317
C -4.3694 -3.0866 1.9813
S -1.7851 -4.5162 1.8101
H 0.1297 -5.8336 1.6592
H 3.3160 -0.7761 -0.6302
C -1.9643 -2.7945 1.5375
N 0.0033 0.1869 0.7051
H 0.0909 -2.3281 1.1131
N -5.2686 -3.7661 2.2507
C 1.6126 3.3968 -0.1113
H 2.9687 1.6209 -1.7029
C -1.1308 -0.5789 1.0044
S 1.4559 3.7687 -2.8564
H 0.2488 -4.4929 0.5086
H 1.4601 1.5814 -3.6969
C 1.1442 1.9930 -2.7375
C 0.8964 4.1898 -1.1899
H -2.5776 1.0097 0.9448
H -0.1784 4.0688 -1.1224
C -0.9144 -1.9447 1.2148
C 0.0478 1.4240 0.1206
O 2.3622 -0.8729 -0.6035
H -4.4616 -0.4907 1.5293
H 0.7563 -0.4778 -1.7535
H 2.1295 1.4382 0.5287
H 0.5739 -4.2236 2.2459
C 1.8021 -0.1739 -1.7153

Structure: CSc1cc(NC(=O)[C@@H]2C[C@@H](Cl)SC[C@@H]2CO)ccc1C#N

39
C15H17ClN2O2S2
H -2.6448 -0.8896 0.4290
N -0.2331 0.5025 -0.4643
H -0.0439 4.9891 0.1062
O 1.1458 -1.1563 0.2743
C 2.5230 2.7965 0.5069
C -2.4392 -2.6406 -2.5402
H -2.6449 -3.9271 0.0824
H -2.4688 -2.2960 2.4854
H -2.0006 -0.6259 -2.1326
H -3.9407 -2.9586 0.7858
C 0.4757 4.0426 0.1291
C -0.1939 2.8709 -0.1658
H 2.3429 0.6639 0.2335
H 5.7310 1.0825 1.1381
H 4.5541 0.7001 -0.1296
C 0.4925 1.6550 -0.1266
C -1.4701 -1.5776 -2.0469
H -2.7730 -2.4110 -3.5484
N 3.0417 6.2453 0.9957
C -2.1226 -1.8520 0.4187
C 1.8447 1.6152 0.2074
C 2.5012 5.2475 0.7608
H -0.6117 -1.5425 -2.7197
H -0.4672 -2.7723 -0.5810
C 0.0894 -0.8023 -0.2257
C 1.8291 4.0192 0.4651
S 4.2202 2.8434 0.9340
C 4.6774 1.1073 0.8709
H -1.1741 0.6741 -0.7745
H -1.0037 -3.0331 1.8370
O -0.8998 -1.0356 2.3960
H -1.2454 2.8945 -0.4183
S -3.9197 -2.7300 -1.5395
H 4.1118 0.5218 1.5916
H 0.0251 -1.1166 2.1485
C -0.9820 -1.8102 -0.6139
Cl -1.5919 -4.2260 -2.6689
C -1.6103 -2.1221 1.8358
C -3.1243 -2.9462 0.0638

Structure: CSc1cc(NC(=O)[C@@H]2C[C@@H](Cl)SC[C@H]2CO)ccc1C#N